**Computed conformers (gas phase, atoms numbered as in the SMILES, hydrogens last, ±0.4 kJ/mol)**

C#CCCC(=O)O/N=C/C(C)=O

conformer,shape,relative energy (kJ/mol)
1,C2-C3-C4-C5 179°; C3-C4-C5-O6 -5°; C4-C5-O7-N8 177°; C5-O7-N8-C9 177°; N8-C9-C10-C11 -2°,0.00
2,C2-C3-C4-C5 68°; C3-C4-C5-O6 33°; C4-C5-O7-N8 -175°; C5-O7-N8-C9 -173°; N8-C9-C10-C11 2°,2.20
3,C2-C3-C4-C5 -180°; C3-C4-C5-O6 0°; C4-C5-O7-N8 -1°; C5-O7-N8-C9 -180°; N8-C9-C10-C11 0°,2.46
4,C2-C3-C4-C5 180°; C3-C4-C5-O6 -81°; C4-C5-O7-N8 -177°; C5-O7-N8-C9 179°; N8-C9-C10-C11 0°,5.22

C#CCCC(=O)O/N=C\C(C)=O

conformer,shape,relative energy (kJ/mol)
1,C2-C3-C4-C5 180°; C3-C4-C5-O6 0°; C4-C5-O7-N8 -1°; C5-O7-N8-C9 179°; N8-C9-C10-C11 -14°,0.00
2,C2-C3-C4-C5 72°; C3-C4-C5-O6 9°; C4-C5-O7-N8 -3°; C5-O7-N8-C9 -180°; N8-C9-C10-C11 -10°,3.22
3,C2-C3-C4-C5 66°; C3-C4-C5-O6 55°; C4-C5-O7-N8 -175°; C5-O7-N8-C9 -162°; N8-C9-C10-C11 67°,6.23
4,C2-C3-C4-C5 -179°; C3-C4-C5-O6 1°; C4-C5-O7-N8 178°; C5-O7-N8-C9 -180°; N8-C9-C10-C11 -67°,6.28

CC(C)Cc1onnc1Cl

conformer,shape,relative energy (kJ/mol)
1,C1-C2-C4-C5 62°; C2-C4-C5-O6 -98°,0.00
2,C1-C2-C4-C5 62°; C2-C4-C5-O6 -85°,0.56

19
CC(C)Cc1onnc1Cl conformer 1, 0.00 kJ/mol
C -0.707 -1.539 -0.417
C -0.940 -0.112 0.059
C -2.144 -0.034 0.987
C 0.297 0.448 0.777
C 1.486 0.523 -0.106
O 2.409 -0.441 -0.077
N 3.393 -0.103 -1.058
N 3.048 0.976 -1.602
C 1.872 1.413 -1.055
Cl 1.102 2.843 -1.545
H -1.588 -1.916 -0.935
H -0.507 -2.196 0.431
H 0.139 -1.608 -1.100
H -1.128 0.523 -0.812
H -3.039 -0.402 0.488
H -1.981 -0.646 1.876
H -2.332 0.990 1.310
H 0.081 1.454 1.139
H 0.538 -0.175 1.640

19
CC(C)Cc1onnc1Cl conformer 2, 0.56 kJ/mol
C -0.635 -0.128 1.840
C -0.983 0.573 0.533
C -1.731 -0.362 -0.408
C 0.261 1.175 -0.144
C 1.287 0.171 -0.518
O 2.186 -0.226 0.389
N 3.024 -1.191 -0.249
N 2.628 -1.331 -1.433
C 1.554 -0.513 -1.660
Cl 0.768 -0.435 -3.162
H -1.542 -0.456 2.345
H -0.017 -1.008 1.660
H -0.088 0.531 2.515
H -1.632 1.421 0.761
H -2.001 0.138 -1.337
H -1.121 -1.231 -0.660
H -2.644 -0.725 0.063
H -0.039 1.694 -1.055
H 0.725 1.904 0.521

C=CC[C@H](C=C)C[C@@H](C=C)OC(F)(F)F

conformer,shape,relative energy (kJ/mol)
1,C1-C2-C3-C4 125°; C2-C3-C4-C5 71°; C3-C4-C5-C6 -120°; C3-C4-C7-C8 -59°; C4-C7-C8-C9 179°,0.00
2,C1-C2-C3-C4 -112°; C2-C3-C4-C5 65°; C3-C4-C5-C6 117°; C3-C4-C7-C8 -171°; C4-C7-C8-C9 67°,2.12
3,C1-C2-C3-C4 123°; C2-C3-C4-C5 -63°; C3-C4-C5-C6 119°; C3-C4-C7-C8 179°; C4-C7-C8-C9 62°,2.69
4,C1-C2-C3-C4 122°; C2-C3-C4-C5 -62°; C3-C4-C5-C6 125°; C3-C4-C7-C8 -66°; C4-C7-C8-C9 179°,3.08
5,C1-C2-C3-C4 118°; C2-C3-C4-C5 -62°; C3-C4-C5-C6 -110°; C3-C4-C7-C8 -169°; C4-C7-C8-C9 64°,4.18

O=C(O)N(Cl)c1ccccc1

conformer,shape,relative energy (kJ/mol)
1,O1-C2-O3-H12 0°; O1-C2-N4-Cl5 -5°; C2-N4-C6-C7 115°,0.00
2,O1-C2-O3-H12 0°; O1-C2-N4-Cl5 -180°; C2-N4-C6-C7 -1°,4.43
3,O1-C2-O3-H12 -180°; O1-C2-N4-Cl5 12°; C2-N4-C6-C7 -68°,14.13
4,O1-C2-O3-H12 -180°; O1-C2-N4-Cl5 180°; C2-N4-C6-C7 178°,18.45

17
O=C(O)N(Cl)c1ccccc1 conformer 1, 0.00 kJ/mol
O -2.808 1.332 2.167
C -1.848 0.782 1.697
O -1.134 -0.174 2.329
N -1.315 1.035 0.458
Cl -2.176 2.130 -0.504
C -0.234 0.336 -0.154
C -0.458 -0.402 -1.311
C 0.603 -1.069 -1.910
C 1.875 -1.008 -1.349
C 2.088 -0.269 -0.191
C 1.036 0.418 0.404
H -1.573 -0.284 3.180
H -1.451 -0.443 -1.734
H 0.435 -1.643 -2.810
H 2.697 -1.531 -1.815
H 3.075 -0.215 0.246
H 1.188 1.004 1.298

17
O=C(O)N(Cl)c1ccccc1 conformer 2, 4.43 kJ/mol
O -0.837 1.553 -2.231
C -0.894 0.355 -2.363
O -1.313 -0.235 -3.495
N -0.549 -0.564 -1.397
Cl -0.708 -2.205 -1.807
C -0.047 -0.258 -0.093
C 0.155 1.064 0.323
C 0.647 1.313 1.598
C 0.947 0.279 2.474
C 0.743 -1.028 2.057
C 0.251 -1.300 0.786
H -1.522 0.498 -4.085
H -0.070 1.881 -0.336
H 0.796 2.340 1.899
H 1.331 0.488 3.462
H 0.967 -1.854 2.716
H 0.104 -2.325 0.492

17
O=C(O)N(Cl)c1ccccc1 conformer 3, 14.13 kJ/mol
O 1.998 1.197 -3.023
C 1.378 1.155 -2.005
O 1.659 1.953 -0.956
N 0.257 0.341 -1.792
Cl 0.013 -0.844 -2.997
C -0.130 -0.073 -0.477
C 0.664 -0.956 0.252
C 0.273 -1.326 1.531
C -0.905 -0.817 2.076
C -1.694 0.060 1.341
C -1.309 0.434 0.057
H 1.062 1.775 -0.221
H 1.571 -1.344 -0.190
H 0.884 -2.008 2.104
H -1.205 -1.107 3.072
H -2.608 0.452 1.764
H -1.908 1.109 -0.537

17
O=C(O)N(Cl)c1ccccc1 conformer 4, 18.45 kJ/mol
O -1.691 1.116 2.087
C -1.888 1.534 0.982
O -2.841 2.443 0.749
N -1.147 1.117 -0.130
Cl -1.553 1.800 -1.638
C -0.102 0.138 -0.133
C 0.523 -0.196 -1.336
C 1.538 -1.145 -1.361
C 1.950 -1.775 -0.197
C 1.329 -1.437 0.998
C 0.312 -0.492 1.047
H -2.883 2.680 -0.184
H 0.231 0.273 -2.260
H 2.003 -1.383 -2.307
H 2.739 -2.512 -0.220
H 1.632 -1.912 1.920
H -0.152 -0.249 1.984

C=C[C@H](N/C=C/B(O)O)C(F)(F)F

conformer,shape,relative energy (kJ/mol)
1,C1-C2-C3-N4 -3°; C2-C3-N4-C5 82°; C3-N4-C5-C6 3°; C5-C6-B7-O8 179°; C6-B7-O8-H21 0°,0.00
2,C1-C2-C3-N4 -122°; C2-C3-N4-C5 139°; C3-N4-C5-C6 16°; C5-C6-B7-O8 -179°; C6-B7-O8-H21 1°,3.37
3,C1-C2-C3-N4 -127°; C2-C3-N4-C5 154°; C3-N4-C5-C6 161°; C5-C6-B7-O8 -1°; C6-B7-O8-H21 179°,5.86